**Computed acidities (gas phase, 298.15 K, from a machine-learned potential, ±0.02 eV)**

C=CCOCC(C)=O

ion formed: atom, deprotonation enthalpy (eV)
- C=CCO[CH-]C(C)=O: C, 15.744
- C=CCOCC([CH2-])=O: C, 15.749

O=C(O)c1cnoc1

- O=C([O-])c1cnoc1: O, 14.455